Geometry, calculated (isolated molecules, Å, at the energy minimum):

**CS(=O)(=O)[C@@H]1CCN(c2ccccc2)C1, C11H15NO2S**

Rotational constants (GHz): 1.373, 0.290, 0.272

30
CS(=O)(=O)[C@@H]1CCN(c2ccccc2)C1
C 1.4059 -0.3816 0.2984
O 2.2035 -2.7527 -1.5018
H -2.3083 1.2812 0.7106
N 0.0295 0.0750 0.3089
C -0.2813 1.3848 -0.0221
H -1.7130 -0.9499 0.8861
C -0.7581 -0.6332 1.3104
H 2.2136 -2.1950 1.2074
H 1.0610 4.1342 -1.4920
H 1.8470 -0.3046 -0.6948
H 1.6577 1.8582 -0.8460
S 1.1022 -2.9717 -0.6081
H -0.9811 0.0106 2.1669
H -1.2131 5.0224 -1.0517
H -2.8818 3.5664 0.0648
H -1.2262 -2.6140 -0.7771
C 1.2925 -1.8272 0.7549
H -0.4608 -3.1929 -2.2796
H -0.4253 -2.7752 1.7149
C 0.1108 -1.8291 1.7270
C -0.3785 -2.4981 -1.4464
H -0.2893 -1.4748 -1.7975
O 0.8882 -4.2714 -0.0380
H 2.0391 0.1836 0.9955
C 0.3183 3.5129 -1.0114
H 0.4905 -1.6838 2.7361
C 0.6598 2.2179 -0.6447
C -0.9541 4.0141 -0.7646
C -1.8868 3.1956 -0.1388
C -1.5619 1.8982 0.2326

**COc1ccc(C(=N)CB(O)O)cc1, C9H12BNO3**

Rotational constants (GHz): 1.299, 0.356, 0.301

26
COc1ccc(C(=N)CB(O)O)cc1
H 2.6533 -1.3452 1.6889
N 0.8893 0.1287 3.0307
C -0.7281 1.8681 -1.3785
H -0.2977 3.5651 -0.1519
H -0.8366 -2.2338 1.5459
C -1.4568 2.1138 -3.6132
H 1.0756 -0.5295 3.7856
H 0.0937 -2.3446 3.0281
C 0.1134 -1.9632 2.0036
H -1.6686 2.9360 -4.2880
C -0.3315 2.4856 -0.1862
C -0.4524 -0.2781 -0.3317
H 1.8578 -4.2297 0.2254
B 1.3079 -2.6893 1.2549
O 2.5772 -2.1960 1.2495
O 1.0610 -3.8643 0.6170
C -0.7855 0.4814 -1.4535
H -0.6715 1.4864 -4.0377
H -1.0840 -0.0194 -2.3609
C -0.0535 0.3211 0.8587
H -2.3597 1.5186 -3.4689
C 0.0026 1.7225 0.9113
H 0.3133 2.1906 1.8336
O -1.0371 2.7060 -2.3985
H -0.5053 -1.3550 -0.4141
C 0.3232 -0.4756 2.0499

**O=Cc1nnc(O)s1, C3H2N2O2S**

Rotational constants (GHz): 4.780, 1.285, 1.013

10
O=Cc1nnc(O)s1
N -1.3665 -0.7335 0.1771
C 1.8500 -0.0837 -1.3368
C 0.6359 -0.0760 -0.5083
O -1.9481 0.6266 1.9629
S 0.3966 1.0393 0.7933
O 2.7602 0.6934 -1.1685
C -1.1132 0.2411 1.0026
N -0.3414 -0.9133 -0.7012
H 1.8550 -0.8557 -2.1188
H -2.7286 0.0618 1.8976

**CC(=O)[C@@]1(Cl)CCNc2ccccc21, C11H12ClNO**

Rotational constants (GHz): 0.885, 0.575, 0.470

26
CC(=O)[C@@]1(Cl)CCNc2ccccc21
N 2.0040 -0.1611 0.9155
C 1.3156 2.1255 0.6545
H 0.2653 -1.7774 2.0735
C 1.7928 -1.5575 0.5854
H -1.7594 3.4346 0.1051
C -1.2949 1.3465 0.2051
H -2.3203 1.0394 0.0579
H 2.5184 -2.1546 1.1350
H 2.9349 0.1826 0.7540
H 2.3374 2.4249 0.8501
C -0.3181 0.3614 0.3750
H 0.2156 -3.0042 0.7917
C -1.6339 -0.7730 -2.1428
C 0.3383 3.0802 0.4535
C -0.6352 -1.1119 0.2623
H 0.6035 4.1278 0.4770
C 0.3896 -1.9531 1.0055
H 1.9281 -1.7563 -0.4812
C 1.0075 0.7565 0.6296
C -0.9844 2.6946 0.2380
O -0.1680 -2.5557 -1.5866
H -1.7741 -1.3400 -3.0574
C -0.7673 -1.5753 -1.2116
H -2.5943 -0.5423 -1.6889
H -1.1385 0.1707 -2.3690
Cl -2.2624 -1.4824 0.9687

**O=C1CC[C@@H](O)C[C@@H]1S, C6H10O2S**

Rotational constants (GHz): 2.131, 1.110, 0.823

19
O=C1CC[C@@H](O)C[C@@H]1S
H 1.1382 2.2675 -0.5544
C -0.6103 -0.0957 1.2638
H -1.1587 -2.0023 0.4195
C -0.2135 1.2807 0.7513
H -0.1912 0.7266 -1.9839
H 1.4982 0.2558 -2.0565
O -0.7821 2.3043 1.0548
H 1.8194 0.8770 0.3107
H -2.1838 1.2719 2.3020
H 2.0429 -1.8301 -0.8264
O 1.3172 -1.6991 -0.2131
H -1.8040 -0.6174 -0.4533
H -0.0504 -1.6867 -1.7660
S -1.9831 -0.0463 2.4411
C -0.9219 -1.0013 0.0620
H 0.2650 -0.5033 1.7727
C 0.6326 0.3183 -1.3941
C 0.2433 -1.0718 -0.9101
C 0.9421 1.2519 -0.2200

**O=C1CC[C@@H](O)C[C@H]1S, C6H10O2S**

Rotational constants (GHz): 2.136, 1.022, 0.735

19
O=C1CC[C@@H](O)C[C@H]1S
H -0.3964 1.6348 2.0807
C -0.1363 1.2841 1.0850
C -1.3538 0.6212 0.4829
H 2.6056 -1.5312 -0.9807
H -0.8305 0.8334 -1.5483
O 2.4228 -1.1380 -0.1249
H 1.5965 0.5731 -0.9428
H -0.1602 -1.7827 -0.1295
C -1.1030 0.0039 -0.8889
H 0.2911 -1.3767 -1.7806
H 0.1069 2.1546 0.4690
H 1.9456 0.8445 1.4796
C 1.0585 0.3294 1.1144
C 0.0915 -0.9537 -0.7939
H -3.3438 -0.5176 -0.5295
O -2.4186 0.5753 1.0530
C 1.3294 -0.2454 -0.2608
H 0.8587 -0.5005 1.7955
S -2.5640 -0.8087 -1.5803